Isomers (calculated, gas phase, 298.15 K):

C10H10S (±0.9 kJ/mol)

isomer: enthalpy above the lowest of these (kJ/mol)
- CC#C/C=C(/C)c1cccs1: 6.1
- CC#C/C=C(\C)c1cccs1: 0.0

C6H4F3NO3 (±2 kJ/mol)

- N#CC(=O)/C=C/[C@H](O)OC(F)(F)F: 35.0
- N#C[C@H](O)/C=C/C(=O)OC(F)(F)F: 0.0

C6H12N2O2 (±1.9 kJ/mol)

- CCC/C(=N/O)NC(C)=O: 88.4
- CC(=O)N[C@H]1CC[C@]1(N)O: 0.0

C11H13NOS (±1 kJ/mol)

- C=C[C@H](O/C=C/S)c1ccc(N)cc1: 12.6
- C=C[C@H](O/C=C\S)c1ccc(N)cc1: 0.0

C8H18N2 (±0.8 kJ/mol)

- NC[C@H]1CCCC[C@H]1CN: 6.9
- NC[C@H]1CCCC[C@@H]1CN: 0.0

C7H16O4S (±2 kJ/mol)

- COCC(C[S@](C)=O)(OC)OC: 239.3
- CCCC(OC)(OC)S(C)(=O)=O: 146.7
- CC(C)COCOCS(C)(=O)=O: 130.9
- CC(C)C[C@H](O)[C@@H](O)S(C)(=O)=O: 44.2
- CC(C)(C)CC(O)(O)S(C)(=O)=O: 33.3
- CC(C)(C)C(O)(O)CS(C)(=O)=O: 3.0
- C[C@H](CC(C)(C)C)OS(=O)(=O)O: 0.0